Vibrations (computed, isolated molecules, harmonic)

OCC/C=C\C=C/S, C6H10OS

Harmonic vibrations (cm^-1): 25, 52, 122, 125, 139, 219, 252, 346, 400, 440, 495, 553, 643, 714, 747, 795, 859, 903, 942, 977, 1000, 1012, 1044, 1092, 1134, 1200, 1220, 1248, 1291, 1344, 1365, 1382, 1425, 1455, 1492, 1519, 1610, 1684, 2732, 3009, 3048, 3102, 3110, 3143, 3164, 3190, 3213, 3799
Zero-point energy: 92.6 kcal/mol
Entropy at 298.15 K (vibrations below 60 cm^-1 counted as 60): 410.6 J/(mol K)
Rotational constants (GHz): 4.224, 0.662, 0.621

OCC/C=C\C=C\S, C6H10OS

Harmonic vibrations (cm^-1): 37, 104, 120, 137, 174, 256, 288, 304, 390, 394, 425, 540, 590, 750, 810, 834, 857, 904, 949, 959, 1003, 1011, 1065, 1093, 1152, 1204, 1228, 1269, 1292, 1322, 1348, 1383, 1423, 1442, 1492, 1519, 1622, 1683, 2703, 3009, 3047, 3099, 3108, 3144, 3165, 3169, 3177, 3799
Zero-point energy: 92.6 kcal/mol
Entropy at 298.15 K (vibrations below 60 cm^-1 counted as 60): 405.2 J/(mol K)
Rotational constants (GHz): 3.359, 0.670, 0.599

ON[C@H](C[C@](O)(S)[C@H](O)Cl)Oc1cnsn1, C6H10ClN3O4S2

Harmonic vibrations (cm^-1): 29, 38, 58, 65, 84, 98, 138, 182, 202, 220, 238, 279, 288, 314, 319, 330, 347, 364, 410, 412, 444, 521, 523, 559, 592, 644, 670, 678, 702, 713, 753, 777, 810, 849, 875, 878, 897, 922, 968, 998, 1012, 1046, 1062, 1126, 1158, 1186, 1192, 1227, 1256, 1288, 1302, 1330, 1373, 1385, 1391, 1423, 1442, 1444, 1471, 1480, 1519, 1557, 2701, 3070, 3092, 3113, 3151, 3237, 3516, 3587, 3689, 3798
Zero-point energy: 115.5 kcal/mol
Entropy at 298.15 K (vibrations below 60 cm^-1 counted as 60): 547.1 J/(mol K)
Rotational constants (GHz): 0.770, 0.190, 0.175

ON[C@H](C[C@@](O)(S)[C@H](O)Cl)Oc1cnsn1, C6H10ClN3O4S2

Harmonic vibrations (cm^-1): 28, 31, 52, 74, 89, 114, 132, 160, 198, 239, 252, 259, 278, 294, 309, 311, 337, 364, 400, 409, 428, 521, 522, 538, 590, 618, 654, 700, 704, 730, 732, 760, 804, 844, 874, 877, 878, 904, 974, 983, 1039, 1057, 1091, 1128, 1140, 1176, 1207, 1226, 1269, 1283, 1307, 1337, 1358, 1390, 1398, 1406, 1444, 1450, 1459, 1480, 1524, 1561, 2716, 3073, 3129, 3144, 3157, 3237, 3476, 3614, 3756, 3827
Zero-point energy: 115.5 kcal/mol
Entropy at 298.15 K (vibrations below 60 cm^-1 counted as 60): 547.6 J/(mol K)
Rotational constants (GHz): 0.613, 0.227, 0.189

CC(C)(C)N(C(=O)c1ccccn1)[C@H]1CCCO1, C14H20N2O2

Harmonic vibrations (cm^-1): 39, 46, 58, 76, 93, 126, 153, 194, 203, 224, 245, 246, 266, 276, 304, 322, 366, 384, 399, 409, 411, 439, 474, 516, 575, 612, 625, 643, 694, 734, 737, 758, 805, 831, 858, 891, 906, 916, 938, 943, 948, 967, 977, 985, 998, 1010, 1016, 1044, 1062, 1064, 1071, 1103, 1114, 1126, 1164, 1183, 1197, 1224, 1230, 1262, 1266, 1270, 1276, 1301, 1314, 1317, 1332, 1353, 1387, 1394, 1396, 1398, 1425, 1468, 1476, 1478, 1493, 1498, 1502, 1506, 1510, 1517, 1522, 1532, 1542, 1615, 1636, 1703, 2997, 3040, 3043, 3056, 3075, 3090, 3104, 3108, 3116, 3119, 3122, 3127, 3153, 3156, 3173, 3175, 3175, 3194, 3211, 3223
Zero-point energy: 205.0 kcal/mol
Entropy at 298.15 K (vibrations below 60 cm^-1 counted as 60): 546.8 J/(mol K)
Rotational constants (GHz): 0.631, 0.338, 0.261

N#Cc1cnsn1, C3HN3S

Harmonic vibrations (cm^-1): 158, 166, 452, 519, 535, 537, 688, 723, 816, 865, 902, 1000, 1208, 1335, 1368, 1504, 2294, 3238
Zero-point energy: 26.2 kcal/mol
Entropy at 298.15 K (vibrations below 60 cm^-1 counted as 60): 319.3 J/(mol K)
Rotational constants (GHz): 7.816, 1.594, 1.324